## Computed conformers (gas phase, atoms numbered as in the SMILES, hydrogens last, ±0.1 kcal/mol)

### C[S@@](=O)C[C@](O)(C#N)C(=O)O

conformer	shape	relative energy (kcal/mol)
1	C1-S2-C4-C5 -163°; S2-C4-C5-O6 64°; C4-C5-O6-H17 -42°; C4-C5-C9-O10 54°; C5-C9-O11-H18 1°; hydrogen bond O6-H···O3 1.78 Å; hydrogen bond O11-H···O6 1.87 Å	0.00
2	C1-S2-C4-C5 -168°; S2-C4-C5-O6 -57°; C4-C5-O6-H17 135°; C4-C5-C9-O10 -132°; C5-C9-O11-H18 -179°; hydrogen bond O6-H···O10 2.02 Å	1.91
3	C1-S2-C4-C5 -161°; S2-C4-C5-O6 67°; C4-C5-O6-H17 -46°; C4-C5-C9-O10 6°; C5-C9-O11-H18 180°; hydrogen bond O6-H···O3 1.83 Å	2.46
4	C1-S2-C4-C5 -162°; S2-C4-C5-O6 67°; C4-C5-O6-H17 -46°; C4-C5-C9-O10 -113°; C5-C9-O11-H18 180°; hydrogen bond O6-H···O3 1.85 Å	3.58

### CCO[C@@]1(S(=O)(=O)c2cn[nH]c2)CC[C@@H](OC)[C@@H](N(C)C)C1

conformer	shape	relative energy (kcal/mol)
1	C1-C2-O3-C4 116°; C2-O3-C4-S5 80°; O3-C4-S5-O6 -61°; C4-S5-C8-C9 -75°; C14-C15-O16-C17 -78°; O3 on C4 equatorial; S5 on C4 axial; O16 on C15 axial; N19 on C18 equatorial	0.00
2	C1-C2-O3-C4 -175°; C2-O3-C4-S5 106°; O3-C4-S5-O6 -167°; C4-S5-C8-C9 88°; C14-C15-O16-C17 -78°; O3 on C4 equatorial; S5 on C4 axial; O16 on C15 axial; N19 on C18 equatorial	1.06
3	C1-C2-O3-C4 161°; C2-O3-C4-S5 76°; O3-C4-S5-O6 -63°; C4-S5-C8-C9 -74°; C14-C15-O16-C17 -80°; O3 on C4 axial; S5 on C4 equatorial; O16 on C15 equatorial; N19 on C18 axial	1.91
4	C1-C2-O3-C4 -85°; C2-O3-C4-S5 110°; O3-C4-S5-O6 -67°; C4-S5-C8-C9 -75°; C14-C15-O16-C17 -80°; O3 on C4 equatorial; S5 on C4 axial; O16 on C15 axial; N19 on C18 equatorial	2.25
5	C1-C2-O3-C4 169°; C2-O3-C4-S5 -70°; O3-C4-S5-O6 -30°; C4-S5-C8-C9 -93°; C14-C15-O16-C17 -150°; O3 on C4 equatorial; S5 on C4 axial; O16 on C15 axial; N19 on C18 equatorial	3.83

### CCO[C@@]1(S(=O)(=O)c2cn[nH]c2)CC[C@H](OC)[C@H](N(C)C)C1

conformer	shape	relative energy (kcal/mol)
1	C1-C2-O3-C4 176°; C2-O3-C4-S5 80°; O3-C4-S5-O6 -61°; C4-S5-C8-C9 -76°; C14-C15-O16-C17 70°; O3 on C4 axial; S5 on C4 equatorial; O16 on C15 axial; N19 on C18 equatorial	0.00
2	C1-C2-O3-C4 176°; C2-O3-C4-S5 -80°; O3-C4-S5-O6 71°; C4-S5-C8-C9 -87°; C14-C15-O16-C17 148°; O3 on C4 axial; S5 on C4 equatorial; O16 on C15 axial; N19 on C18 equatorial	2.48
3	C1-C2-O3-C4 172°; C2-O3-C4-S5 -78°; O3-C4-S5-O6 75°; C4-S5-C8-C9 87°; C14-C15-O16-C17 76°; O3 on C4 axial; S5 on C4 equatorial; O16 on C15 axial; N19 on C18 equatorial	2.62
4	C1-C2-O3-C4 175°; C2-O3-C4-S5 -81°; O3-C4-S5-O6 -170°; C4-S5-C8-C9 -94°; C14-C15-O16-C17 -43°; O3 on C4 axial; S5 on C4 equatorial; O16 on C15 axial; N19 on C18 equatorial	6.33
5	C1-C2-O3-C4 168°; C2-O3-C4-S5 -84°; O3-C4-S5-O6 -168°; C4-S5-C8-C9 -91°; C14-C15-O16-C17 167°	6.71

### CCO[C@@]12CC[C@@H](/C=N\O)C[C@@H]1CCCO2

conformer	shape	relative energy (kcal/mol)
1	C1-C2-O3-C4 163°; C2-O3-C4-C5 58°; C6-C7-C8-N9 -152°; C8-N9-O10-H28 179°; O3 on C4 axial; O16 on C4 equatorial; C8 on C7 equatorial; C13 on C12 axial; O3 on C4 equatorial; C5 on C4 axial; C11 on C12 equatorial	0.00
2	C1-C2-O3-C4 -161°; C2-O3-C4-C5 -178°; C6-C7-C8-N9 -155°; C8-N9-O10-H28 178°; O3 on C4 axial; O16 on C4 equatorial; C8 on C7 equatorial; C13 on C12 axial; O3 on C4 equatorial; C5 on C4 axial; C11 on C12 equatorial	0.09
3	C1-C2-O3-C4 163°; C2-O3-C4-C5 55°; C6-C7-C8-N9 -154°; C8-N9-O10-H28 179°	1.19
4	C1-C2-O3-C4 165°; C2-O3-C4-C5 55°; C6-C7-C8-N9 -81°; C8-N9-O10-H28 -178°	1.24
5	C1-C2-O3-C4 159°; C2-O3-C4-C5 62°; C6-C7-C8-N9 -82°; C8-N9-O10-H28 -178°	2.43